## Conformers, computed (gas phase, atoms numbered as in the SMILES, hydrogens last, machine-learned potential, ±0.1 kcal/mol)

### CSc1cc(C(F)(F)F)c(F)o1

| conformer | shape | relative energy (kcal/mol) |
| --- | --- | --- |
| 1 | C1-S2-C3-C4 -114°; C4-C5-C6-F7 58° | 0.00 |
| 2 | C1-S2-C3-C4 -179°; C4-C5-C6-F7 179° | 2.69 |

### CSc1cc(Cc2ccccc2)oc1CN

| conformer | shape | relative energy (kcal/mol) |
| --- | --- | --- |
| 1 | C1-S2-C3-C4 -72°; C4-C5-C6-C7 2°; C5-C6-C7-C8 89°; O13-C14-C15-N16 -70°; C14-C15-N16-H30 58° | 0.00 |
| 2 | C1-S2-C3-C4 79°; C4-C5-C6-C7 1°; C5-C6-C7-C8 89°; O13-C14-C15-N16 67°; C14-C15-N16-H30 -57° | 0.03 |
| 3 | C1-S2-C3-C4 -78°; C4-C5-C6-C7 -114°; C5-C6-C7-C8 87°; O13-C14-C15-N16 -69°; C14-C15-N16-H30 -60° | 0.36 |
| 4 | C1-S2-C3-C4 -76°; C4-C5-C6-C7 116°; C5-C6-C7-C8 -71°; O13-C14-C15-N16 -70°; C14-C15-N16-H30 -59° | 0.49 |
| 5 | C1-S2-C3-C4 100°; C4-C5-C6-C7 1°; C5-C6-C7-C8 86°; O13-C14-C15-N16 -81°; C14-C15-N16-H30 179° | 0.80 |

### CSc1cc(N(C)C)c(Cc2ccccc2)o1

| conformer | shape | relative energy (kcal/mol) |
| --- | --- | --- |
| 1 | C1-S2-C3-C4 -113°; C4-C5-N6-C7 24°; C5-C9-C10-C11 -96°; C9-C10-C11-C12 127° | 0.00 |
| 2 | C1-S2-C3-C4 111°; C4-C5-N6-C7 -96°; C5-C9-C10-C11 -92°; C9-C10-C11-C12 131° | 0.08 |
| 3 | C1-S2-C3-C4 114°; C4-C5-N6-C7 89°; C5-C9-C10-C11 -109°; C9-C10-C11-C12 -106° | 0.39 |
| 4 | C1-S2-C3-C4 -114°; C4-C5-N6-C7 29°; C5-C9-C10-C11 112°; C9-C10-C11-C12 118° | 0.42 |
| 5 | C1-S2-C3-C4 110°; C4-C5-N6-C7 127°; C5-C9-C10-C11 -45°; C9-C10-C11-C12 -37° | 1.29 |

### CSc1cc(N(C)C)c(NC(C)=O)o1

| conformer | shape | relative energy (kcal/mol) |
| --- | --- | --- |
| 1 | C1-S2-C3-C4 122°; C4-C5-N6-C7 8°; C5-C9-N10-C11 -68°; C9-N10-C11-C12 1° | 0.00 |
| 2 | C1-S2-C3-C4 -121°; C4-C5-N6-C7 -2°; C5-C9-N10-C11 -114°; C9-N10-C11-C12 3° | 0.75 |
| 3 | C1-S2-C3-C4 2°; C4-C5-N6-C7 -138°; C5-C9-N10-C11 70°; C9-N10-C11-C12 -1° | 1.17 |
| 4 | C1-S2-C3-C4 -113°; C4-C5-N6-C7 12°; C5-C9-N10-C11 -98°; C9-N10-C11-C12 -174° | 2.66 |

### CSc1cc(N(C)C)oc1F

| conformer | shape | relative energy (kcal/mol) |
| --- | --- | --- |
| 1 | C1-S2-C3-C4 80°; C4-C5-N6-C7 134° | 0.00 |
| 2 | C1-S2-C3-C4 78°; C4-C5-N6-C7 -3° | 0.08 |

### CSc1coc(S(C)(=O)=O)c1

| conformer | shape | relative energy (kcal/mol) |
| --- | --- | --- |
| 1 | C1-S2-C3-C4 112°; O5-C6-S7-C8 69° | 0.00 |
| 2 | C1-S2-C3-C4 -1°; O5-C6-S7-C8 -69° | 0.24 |
| 3 | C1-S2-C3-C4 112°; O5-C6-S7-C8 -68° | 0.27 |
| 4 | C1-S2-C3-C4 -49°; O5-C6-S7-C8 -68° | 1.36 |